# Geometry (computed, gas phase, Å, at the energy minimum)

24
C6H11N3O4
O 1.1020 -3.4386 3.2812
H 1.3449 0.4895 -1.1647
C -1.1106 1.9453 -2.0150
O -0.3575 -0.1182 1.3674
C 0.4878 -0.2999 0.5072
C 0.3907 2.0129 -0.1223
N -0.9467 2.0632 -0.6682
H -0.3718 -2.5321 1.4190
C -2.5331 1.8885 -2.5064
H 0.3355 2.2772 0.9277
H 1.0064 2.7297 -0.6552
H 1.7101 -3.3718 4.0281
H -3.2368 1.6084 -1.7258
H 1.9137 -1.5587 -0.1679
N 0.9723 -1.5543 0.1899
H -1.7019 1.7977 -0.0609
C 0.6679 -2.6112 1.1150
H 0.8059 -3.5792 0.6349
C 1.5381 -2.5703 2.3521
H -2.5906 1.1824 -3.3294
O 2.5116 -1.8810 2.4896
N 1.0232 0.7198 -0.2381
O -0.1544 1.9286 -2.7741
H -2.8068 2.8723 -2.8842
SMILES: CC(=O)NCNC(=O)NCC(=O)O

30
C13H13F3O
H 2.3842 3.3446 0.6306
C 2.7954 1.4347 1.5148
H -1.2656 0.9703 -0.9962
C -0.7021 0.0992 -0.6382
C 0.4985 0.5668 0.1269
H 0.3770 2.5890 -0.5740
C -1.8039 -1.4192 -2.1557
C 0.9317 1.8868 0.0355
F -4.4712 -2.3668 -1.6686
H -1.7461 -2.3090 -2.7765
C 1.2281 -0.3159 0.9219
H 2.9089 -0.5877 2.2186
H 3.6984 2.4149 3.1977
H 0.2734 -1.5915 -1.5519
C 3.9986 1.9085 2.2797
H 4.6420 1.0752 2.5552
O -1.9222 -0.6263 1.3516
H -0.0071 -0.2708 -2.6832
C 2.0655 2.3137 0.7171
C -3.9035 -1.5907 -0.7331
H 0.9074 -1.3452 1.0216
F -4.4095 -1.9499 0.4426
C -1.7126 -0.7086 0.1723
H -2.1506 -2.7118 -0.4317
C -2.4027 -1.7076 -0.7771
C -0.4338 -0.8110 -1.8417
H -2.4210 -0.6860 -2.6765
H 4.5844 2.6130 1.6915
C 2.3591 0.1133 1.6041
F -4.3006 -0.3321 -0.9774
SMILES: Cc1ccc([C@H]2CC[C@H](C(F)(F)F)C2=O)cc1

23
C7H11F3O2
C -1.0985 -1.4430 1.1914
H -2.1107 -1.1677 0.8877
H -1.1247 -3.3489 0.1679
C -0.5080 -2.4535 0.2197
H -0.2165 1.7049 2.3508
H -1.8491 1.0766 2.0488
H 1.1676 2.6876 -1.7861
C -0.8275 0.8061 2.3142
O 1.6639 1.4777 0.4321
H -1.1737 -1.8783 2.1897
H -0.4028 1.8683 -2.0012
H 0.7637 -0.4188 1.5460
O -0.2841 0.4308 -0.0089
F 1.1682 1.3068 -3.9577
F 2.5597 0.5966 -2.4744
H -0.8360 0.3556 3.3057
F 0.6673 -0.3937 -2.7336
C 0.7525 1.2157 -0.3075
H 0.4927 -2.7529 0.5318
C -0.2733 -0.1797 1.3102
C 1.2659 0.8016 -2.7231
C 0.6394 1.7410 -1.7221
H -0.4360 -2.0330 -0.7813
SMILES: CC[C@H](C)OC(=O)CC(F)(F)F

28
C10H16O2
H 2.9330 -1.2191 1.1013
C 2.3250 -0.8693 -1.5409
H -2.0711 1.7106 -0.8424
H -3.8597 4.0527 1.4248
O -0.5895 0.0219 -1.9254
H 1.7313 -0.5085 -2.3770
C 0.5184 -0.4404 0.1661
H 0.0240 -2.3321 -1.8758
C 2.3371 -2.0206 0.6616
H 2.9021 -0.0353 -1.1366
H 1.3089 -3.4389 -1.3791
C -1.3840 1.6328 1.1563
C 0.6351 -2.6528 -1.0358
H 1.1235 0.3434 0.6344
C -3.2881 3.3437 0.8356
C -0.4808 0.2487 -0.7359
O -2.2217 2.9063 2.9201
C -1.3845 1.2668 -0.1317
H 1.7444 -2.4788 1.4551
H 3.0316 -1.6116 -1.9145
H -2.7734 3.8652 0.0289
C -2.2965 2.6528 1.7337
H -0.0484 -0.8987 0.9834
H -3.9607 2.6169 0.3807
H -0.0179 -3.0841 -0.2745
H 3.0216 -2.7755 0.2735
C 1.4424 -1.4907 -0.4593
H -0.7021 1.1946 1.8734
SMILES: CC(=O)/C=C/C(=O)CC(C)(C)C